**Computed isomers of C12H15F2N5O5 (gas phase, 298.15 K, from a machine-learned potential, ±1.4 kJ/mol)**

isomer                                                    ΔH relative to the lowest isomer listed (kJ/mol)
COC(=O)[C@@H](CC(F)(F)n1nnnc1C=O)C(=O)N[C@@H]1C[C@@H]1OC  15
COC(=O)[C@@H](CC(F)(F)n1nnnc1C=O)C(=O)N[C@H]1C[C@H]1OC    12
COC(=O)[C@@H](CC(F)(F)n1nnnc1C=O)C(=O)N[C@@H]1C[C@H]1OC   5
COC(=O)[C@@H](CC(F)(F)n1nnnc1C=O)C(=O)N[C@H]1C[C@@H]1OC   0